## Calculated geometry (gas phase, Å, at the energy minimum)

### C=C[C@@H]1C[C@H]1Br, C5H7Br

Rotational constants (GHz): 8.909, 0.959, 0.912

13
C=C[C@@H]1C[C@H]1Br
C 1.9494 0.2526 -0.5309
C 1.0130 0.7907 0.2497
C -0.2310 0.1154 0.6838
C -0.7437 -1.1304 0.0080
C -1.4325 0.1751 -0.2140
Br -3.1614 0.4670 0.5414
H 1.8753 -0.7646 -0.8897
H 2.8210 0.8192 -0.8229
H 1.1373 1.8098 0.5978
H -0.4607 0.1953 1.7379
H -0.1906 -1.5401 -0.8237
H -1.2444 -1.8535 0.6325
H -1.3318 0.6634 -1.1698

### C=C[C@@H]1C[C@@H]1C#N, C6H7N

Rotational constants (GHz): 3.939, 2.321, 1.748

14
C=C[C@@H]1C[C@@H]1C#N
C 1.6951 -1.1643 -0.0124
C 0.5415 -1.0402 0.6401
C -0.7181 -0.5393 0.0434
C -0.7233 0.3365 -1.1636
C -1.0886 0.9322 0.1780
C -0.1590 1.8303 0.8083
N 0.5848 2.5550 1.3192
H 2.5808 -1.5223 0.4905
H 1.7860 -0.9109 -1.0595
H 0.4909 -1.3107 1.6882
H -1.5712 -1.1947 0.1590
H 0.2293 0.6352 -1.5722
H -1.5222 0.2264 -1.8791
H -2.1259 1.1669 0.3602

### C=C[C@@H]1C[C@H]1C#N, C6H7N

Rotational constants (GHz): 9.193, 1.407, 1.313

14
C=C[C@@H]1C[C@H]1C#N
C -2.2130 -0.1090 -0.5530
C -1.3696 -0.2378 0.4698
C -0.0079 0.3416 0.5245
C 0.7302 0.7386 -0.7090
C 1.1555 -0.5071 0.0354
C 2.3849 -0.4869 0.7797
N 3.3681 -0.4514 1.3896
H -1.9588 0.4684 -1.4308
H -3.1870 -0.5743 -0.5304
H -1.6725 -0.8090 1.3394
H 0.2177 0.9152 1.4134
H 0.2588 0.5777 -1.6653
H 1.3882 1.5906 -0.6509
H 0.9053 -1.4566 -0.4124

### C=C[C@@H]1C[C@@H]1C(C)(C)C, C9H16

Rotational constants (GHz): 2.526, 1.109, 0.977

25
C=C[C@@H]1C[C@@H]1C(C)(C)C
C -0.1245 3.3363 0.2642
C 0.4677 2.1688 0.0041
C 0.7365 1.1449 1.0298
C 1.8300 0.1208 0.8127
C 0.4052 -0.3307 0.8902
C -0.3756 -1.0058 -0.2291
C -1.8463 -0.6115 -0.0938
C -0.2335 -2.5162 -0.0247
C 0.1056 -0.6740 -1.6395
H -0.2770 4.0732 -0.5103
H -0.4656 3.5818 1.2615
H 0.8075 1.9683 -1.0038
H 0.6314 1.5168 2.0410
H 2.2955 0.1389 -0.1625
H 2.4997 -0.1051 1.6286
H 0.1395 -0.7599 1.8506
H -2.2263 -0.8717 0.8955
H -1.9708 0.4626 -0.2330
H -2.4547 -1.1299 -0.8368
H 0.8105 -2.8212 -0.1093
H -0.8103 -3.0601 -0.7740
H -0.5946 -2.8124 0.9610
H -0.4426 -1.2885 -2.3550
H -0.0737 0.3659 -1.9017
H 1.1664 -0.8912 -1.7657

### C=C[C@@H]1C[C@H]1C(F)F, C6H8F2

Rotational constants (GHz): 5.298, 1.042, 1.001

16
C=C[C@@H]1C[C@H]1C(F)F
C 0.1759 -2.2134 1.4012
C 0.8764 -1.3807 0.6328
C 0.5436 0.0422 0.3904
C -0.8299 0.5892 0.6371
C -0.3515 0.3973 -0.7720
C -0.0313 1.5831 -1.6154
F 0.4810 2.5916 -0.8579
F -1.1637 2.0653 -2.1988
H 0.4706 -3.2461 1.5146
H -0.7026 -1.8857 1.9395
H 1.7615 -1.7500 0.1269
H 1.3528 0.7416 0.5561
H -1.5975 -0.0832 0.9853
H -0.8975 1.6022 1.0012
H -0.7702 -0.4289 -1.3291
H 0.6823 1.3755 -2.4119

### C=C[C@@H]1C[C@@H]1C(N)=O, C6H9NO

Rotational constants (GHz): 3.318, 1.434, 1.266

17
C=C[C@@H]1C[C@@H]1C(N)=O
C 2.1967 -0.2228 -1.6461
C 1.2968 0.2891 -0.8052
C -0.1560 0.1465 -1.0043
C -1.0994 1.2265 -0.5729
C -1.1029 -0.0697 0.1788
C -0.5352 -0.0774 1.5560
N -0.8666 -1.1698 2.3001
O 0.1583 0.8200 1.9990
H 1.8955 -0.7809 -2.5233
H 3.2552 -0.0913 -1.4791
H 1.6152 0.8433 0.0683
H -0.4379 -0.4086 -1.8893
H -1.9492 1.4466 -1.1997
H -0.6651 2.0585 -0.0383
H -1.9181 -0.7559 -0.0014
H -1.2775 -1.9757 1.8705
H -0.4099 -1.2785 3.1871